Proton affinity by substituent, computed (gas phase, 298.15 K, ±1.9 kJ/mol)

substituent: molecule; product; proton affinity (kJ/mol)
fluoro: FC1CN(S)CCO1; FC1CN(S)CC[OH+]1; 756.4
methoxycarbonyl: COC(=O)C1CN(S)CCO1; COC(=O)C1CN(S)CC[OH+]1; 830.2
acetyl: CC(=O)C1CN(S)CCO1; CC(=O)C1CN(S)CC[OH+]1; 827.4
H: SN1CCOCC1; SN1CC[OH+]CC1; 800.0
carboxy: O=C(O)C1CN(S)CCO1; O=C(O)C1CN(S)CC[OH+]1; 806.6
formyl: O=CC1CN(S)CCO1; O=CC1CN(S)CC[OH+]1; 797.4
cyclopropyl: SN1CCOC(C2CC2)C1; SN1CC[OH+]C(C2CC2)C1; 833.3
hydroxy: OC1CN(S)CCO1; OC1CN(S)CC[OH+]1; 804.0
tert-butyl: CC(C)(C)C1CN(S)CCO1; CC(C)(C)C1CN(S)CC[OH+]1; 829.6
hydroxymethyl: OCC1CN(S)CCO1; OCC1CN(S)CC[OH+]1; 833.2
chloro: SN1CCOC(Cl)C1; SN1CC[OH+]C(Cl)C1; 770.0
vinyl: C=CC1CN(S)CCO1; C=CC1CN(S)CC[OH+]1; 816.6